**Conformers (computed, gas phase, atoms numbered as in the SMILES, hydrogens last, machine-learned potential, ±0.1 kcal/mol)**

NS(=O)(=O)c1cnnc([N+](=O)[O-])c1:

conformer: shape, relative energy (kcal/mol)
1: H14-N1-S2-O3 -1°; N1-S2-C5-C6 84°; N8-C9-N10-O11 7°, 0.00
2: H14-N1-S2-O3 41°; N1-S2-C5-C6 -88°; N8-C9-N10-O11 -13°, 0.56

NS(=O)(=O)c1cnnc2c1CCC2:

1: H14-N1-S2-O3 -119°; N1-S2-C5-C6 117°, 0.00
2: H14-N1-S2-O3 134°; N1-S2-C5-C6 -9°, 0.45
3: H14-N1-S2-O3 46°; N1-S2-C5-C6 -98°, 0.68
4: H14-N1-S2-O3 -47°; N1-S2-C5-C6 -110°, 0.71

NS(=O)(=O)c1cnnc2n[nH]cc12:

1: H14-N1-S2-O3 -13°; N1-S2-C5-C6 -98°, 0.00
2: H14-N1-S2-O3 -178°; N1-S2-C5-C6 -91°, 0.05
3: H14-N1-S2-O3 -2°; N1-S2-C5-C6 -1°, 0.54

NS(=O)(=O)c1cnncn1:

1: H11-N1-S2-O3 46°; N1-S2-C5-C6 175°, 0.00
2: H11-N1-S2-O3 128°; N1-S2-C5-C6 124°, 0.39

NS(=O)(=O)c1cnnn1[C@H](O)c1ccccc1:

1: H18-N1-S2-O3 -46°; N1-S2-C5-C6 -101°; N8-N9-C10-O11 -113°; N9-C10-O11-H22 -63°; N9-C10-C12-C13 -49°; hydrogen bond O11-H···O4 1.89 Å, 0.00
2: H18-N1-S2-O3 -128°; N1-S2-C5-C6 -102°; N8-N9-C10-O11 -111°; N9-C10-O11-H22 -63°; N9-C10-C12-C13 -50°; hydrogen bond O11-H···O3 1.90 Å, 1.25
3: H18-N1-S2-O3 -55°; N1-S2-C5-C6 101°; N8-N9-C10-O11 -144°; N9-C10-O11-H22 -89°; N9-C10-C12-C13 173°; hydrogen bond O11-H···O3 2.04 Å, 2.77
4: H18-N1-S2-O3 118°; N1-S2-C5-C6 24°; N8-N9-C10-O11 -111°; N9-C10-O11-H22 -67°; N9-C10-C12-C13 -44°; hydrogen bond O11-H···O3 1.93 Å, 4.19
5: H18-N1-S2-O3 -180°; N1-S2-C5-C6 -136°; N8-N9-C10-O11 -147°; N9-C10-O11-H22 51°; N9-C10-C12-C13 -31°; hydrogen bond N1-H···O11 2.25 Å, 4.28

NS(=O)(=O)c1cnnnc1C(=O)Nc1nccs1:

1: H19-N1-S2-O3 27°; N1-S2-C5-C6 -118°; N9-C10-C11-O12 165°; C10-C11-N13-C14 179°; C11-N13-C14-N15 -179°; hydrogen bond N1-H···O12 2.10 Å, 0.00
2: H19-N1-S2-O3 132°; N1-S2-C5-C6 -1°; N9-C10-C11-O12 -179°; C10-C11-N13-C14 -180°; C11-N13-C14-N15 179°, 5.82
3: H19-N1-S2-O3 162°; N1-S2-C5-C6 -119°; N9-C10-C11-O12 168°; C10-C11-N13-C14 179°; C11-N13-C14-N15 -6°; hydrogen bond N1-H···O12 2.08 Å; hydrogen bond N13-H···N9 2.08 Å, 6.85